Acidities of Cc1nsc2cc(C(=O)Nc3nnno3)c(OCC(C)C)nc12 (calculated, gas phase, 298.15 K, ±0.03 eV)

ion formed,atom,deprotonation enthalpy (eV)
Cc1nsc2cc(C(=O)[N-]c3nnno3)c(OCC(C)C)nc12,N,14.013